## Computed proton affinities (isolated molecules, 298.15 K, ±0.02 eV)

### CSCC(=O)c1cccs1

ion formed           atom  proton affinity (eV)
CSCC(=[OH+])c1cccs1  O     9.226
C[SH+]CC(=O)c1cccs1  S     8.923

### CSCC(N)=O

ion formed     atom  proton affinity (eV)
CSCC(N)=[OH+]  O     9.140

### C[Si](C)(C)C(=O)CC#N

ion formed                atom  proton affinity (eV)
C[Si](C)(C)C(=O)CC#[NH+]  N     8.396
C[Si](C)(C)C(=[OH+])CC#N  O     8.305

### C[Si](C)(C)C(=O)CC=O

ion formed                atom  proton affinity (eV)
C[Si](C)(C)C(=[OH+])CC=O  O     9.011

### C[Si](C)(C)CC(=O)F

ion formed              atom  proton affinity (eV)
C[Si](C)(C)CC(=[OH+])F  O     8.240

### Cc1ccc(C(=O)CC2CCC2)cc1

ion formed                   atom  proton affinity (eV)
Cc1ccc(C(=[OH+])CC2CCC2)cc1  O     9.227

### Cc1ccc(C(=O)CCl)cc1

ion formed               atom  proton affinity (eV)
Cc1ccc(C(=[OH+])CCl)cc1  O     9.011

### Cc1ccc(CC(=O)C2CCC2)cc1

ion formed                   atom  proton affinity (eV)
Cc1ccc(CC(=[OH+])C2CCC2)cc1  O     9.103